# Bond dissociation enthalpy by substituent (calculated, gas phase, 298.15 K, from a machine-learned potential, ±0.5 kcal/mol)

| substituent | molecule | product | bond dissociation enthalpy (kcal/mol) |
| --- | --- | --- | --- |
| phenyl | CC(C)c1nc(-c2ccccc2)cs1 | CC(C)c1nc(-c2ccccc2)[c]s1 + [H] | 117.8 |
| vinyl | C=Cc1csc(C(C)C)n1 | C=Cc1[c]sc(C(C)C)n1 + [H] | 118.4 |
| H | CC(C)c1nccs1 | CC(C)c1nc[c]s1 + [H] | 118.5 |
| cyclopropyl | CC(C)c1nc(C2CC2)cs1 | CC(C)c1nc(C2CC2)[c]s1 + [H] | 118.7 |
| hydroxymethyl | CC(C)c1nc(CO)cs1 | CC(C)c1nc(CO)[c]s1 + [H] | 118.7 |
| acetoxy | CC(=O)Oc1csc(C(C)C)n1 | CC(=O)Oc1[c]sc(C(C)C)n1 + [H] | 118.8 |
| amino | CC(C)c1nc(N)cs1 | CC(C)c1nc(N)[c]s1 + [H] | 119.2 |
| methylthio | CSc1csc(C(C)C)n1 | CSc1[c]sc(C(C)C)n1 + [H] | 119.3 |
| acetamido | CC(=O)Nc1csc(C(C)C)n1 | CC(=O)Nc1[c]sc(C(C)C)n1 + [H] | 119.8 |
| trifluoromethyl | CC(C)c1nc(C(F)(F)F)cs1 | CC(C)c1nc(C(F)(F)F)[c]s1 + [H] | 119.9 |
| bromo | CC(C)c1nc(Br)cs1 | CC(C)c1nc(Br)[c]s1 + [H] | 119.9 |
| carbamoyl | CC(C)c1nc(C(N)=O)cs1 | CC(C)c1nc(C(N)=O)[c]s1 + [H] | 120.3 |

| substituent | molecule | product | bond dissociation enthalpy (kcal/mol) |
| --- | --- | --- | --- |
| vinyl | C=CC1CCN(C(C)=O)C1 | C=C[C]1CCN(C(C)=O)C1 + [H] | 83.9 |
| acetyl | CC(=O)C1CCN(C(C)=O)C1 | CC(=O)[C]1CCN(C(C)=O)C1 + [H] | 89.3 |
| cyano | CC(=O)N1CCC(C#N)C1 | CC(=O)N1CC[C](C#N)C1 + [H] | 90.7 |
| mercapto | CC(=O)N1CCC(S)C1 | CC(=O)N1CC[C](S)C1 + [H] | 93.3 |
| nitro | CC(=O)N1CCC([N+](=O)[O-])C1 | CC(=O)N1CC[C]([N+](=O)[O-])C1 + [H] | 94.9 |
| hydroxy | CC(=O)N1CCC(O)C1 | CC(=O)N1CC[C](O)C1 + [H] | 96.2 |
| methoxy | COC1CCN(C(C)=O)C1 | CO[C]1CCN(C(C)=O)C1 + [H] | 96.4 |
| tert-butyl | CC(=O)N1CCC(C(C)(C)C)C1 | CC(=O)N1CC[C](C(C)(C)C)C1 + [H] | 96.5 |
| methyl | CC(=O)N1CCC(C)C1 | C[C]1CCN(C(C)=O)C1 + [H] | 97.0 |
| aminomethyl | CC(=O)N1CCC(CN)C1 | CC(=O)N1CC[C](CN)C1 + [H] | 97.5 |
| benzyl | CC(=O)N1CCC(Cc2ccccc2)C1 | CC(=O)N1CC[C](Cc2ccccc2)C1 + [H] | 97.7 |
| trifluoromethyl | CC(=O)N1CCC(C(F)(F)F)C1 | CC(=O)N1CC[C](C(F)(F)F)C1 + [H] | 99.7 |

| substituent | molecule | product | bond dissociation enthalpy (kcal/mol) |
| --- | --- | --- | --- |
| tert-butyl | CC(C)(C)c1cccc(C2CC2)c1 | CC(C)(C)c1c[c]cc(C2CC2)c1 + [H] | 112.2 |
| methoxy | COc1cccc(C2CC2)c1 | COc1c[c]cc(C2CC2)c1 + [H] | 112.2 |
| isopropyl | CC(C)c1cccc(C2CC2)c1 | CC(C)c1c[c]cc(C2CC2)c1 + [H] | 112.2 |
| cyclobutyl | c1cc(C2CCC2)cc(C2CC2)c1 | [c]1cc(C2CCC2)cc(C2CC2)c1 + [H] | 112.3 |
| methyl | Cc1cccc(C2CC2)c1 | Cc1c[c]cc(C2CC2)c1 + [H] | 112.3 |
| cyclopropyl | c1cc(C2CC2)cc(C2CC2)c1 | [c]1cc(C2CC2)cc(C2CC2)c1 + [H] | 112.3 |
| phenyl | c1ccc(-c2cccc(C3CC3)c2)cc1 | [c]1cc(-c2ccccc2)cc(C2CC2)c1 + [H] | 112.5 |
| hydroxymethyl | OCc1cccc(C2CC2)c1 | OCc1c[c]cc(C2CC2)c1 + [H] | 112.5 |
| bromo | Brc1cccc(C2CC2)c1 | Brc1c[c]cc(C2CC2)c1 + [H] | 112.6 |
| acetyl | CC(=O)c1cccc(C2CC2)c1 | CC(=O)c1c[c]cc(C2CC2)c1 + [H] | 112.7 |
| methoxycarbonyl | COC(=O)c1cccc(C2CC2)c1 | COC(=O)c1c[c]cc(C2CC2)c1 + [H] | 112.8 |
| carboxy | O=C(O)c1cccc(C2CC2)c1 | O=C(O)c1c[c]cc(C2CC2)c1 + [H] | 112.9 |